## Proton affinities (computed, isolated molecules, 298.15 K, from a machine-learned potential, ±0.02 eV)

### CN(C)CC(C)(C)C(C)(C)C

ion formed	atom	proton affinity (eV)
C[NH+](C)CC(C)(C)C(C)(C)C	N	10.131

### CSCNC(=O)CCO

ion formed	atom	proton affinity (eV)
CSCNC(=[OH+])CCO	O	9.408
C[SH+]CNC(=O)CCO	S	8.956

### CC(=O)OOCc1ccncc1

ion formed	atom	proton affinity (eV)
CC(=O)OOCc1cc[nH+]cc1	N	9.778
CC(=[OH+])OOCc1ccncc1	O	8.587

### NC(C(=O)OCC=O)C(F)(F)F

ion formed	atom	proton affinity (eV)
[NH3+]C(C(=O)OCC=O)C(F)(F)F	N	9.047
NC(C(=[OH+])OCC=O)C(F)(F)F	O	8.639

### CC(=O)OC1CCC(=O)C(O)C1

ion formed	atom	proton affinity (eV)
CC(=[OH+])OC1CCC(=O)C(O)C1	O	8.596
CC(=O)[OH+]C1CCC(=O)C(O)C1	O	8.072